Computed conformers (isolated molecules, atoms numbered as in the SMILES, hydrogens last, machine-learned potential, ±0.1 kcal/mol)

C=CC[C@H]1CC[C@@H](P(C)C)[C@H]1Oc1cnnc(OC(F)(F)F)n1:

conformer	shape	energy above the lowest (kcal/mol)
1	C1-C2-C3-C4 116°; C2-C3-C4-C5 -177°; C6-C7-P8-C9 -59°; C7-C11-O12-C13 -99°; C11-O12-C13-C14 -180°	0.00
2	C1-C2-C3-C4 117°; C2-C3-C4-C5 -177°; C6-C7-P8-C9 -61°; C7-C11-O12-C13 -107°; C11-O12-C13-C14 176°	0.66
3	C1-C2-C3-C4 6°; C2-C3-C4-C5 71°; C6-C7-P8-C9 -160°; C7-C11-O12-C13 -97°; C11-O12-C13-C14 177°	1.69
4	C1-C2-C3-C4 -10°; C2-C3-C4-C5 175°; C6-C7-P8-C9 -63°; C7-C11-O12-C13 -111°; C11-O12-C13-C14 175°	2.08
5	C1-C2-C3-C4 7°; C2-C3-C4-C5 71°; C6-C7-P8-C9 -73°; C7-C11-O12-C13 -138°; C11-O12-C13-C14 178°	2.91

C=CC[C@H]1CC[C@@H](P(C)C)[C@@H]1Oc1cnnc(OC(F)(F)F)n1:

conformer	shape	energy above the lowest (kcal/mol)
1	C1-C2-C3-C4 128°; C2-C3-C4-C5 170°; C6-C7-P8-C9 67°; C7-C11-O12-C13 135°; C11-O12-C13-C14 174°	0.00
2	C1-C2-C3-C4 -118°; C2-C3-C4-C5 65°; C6-C7-P8-C9 -78°; C7-C11-O12-C13 138°; C11-O12-C13-C14 -180°	0.14
3	C1-C2-C3-C4 116°; C2-C3-C4-C5 63°; C6-C7-P8-C9 -48°; C7-C11-O12-C13 98°; C11-O12-C13-C14 -176°	0.56
4	C1-C2-C3-C4 -113°; C2-C3-C4-C5 -179°; C6-C7-P8-C9 -174°; C7-C11-O12-C13 112°; C11-O12-C13-C14 -178°	0.62
5	C1-C2-C3-C4 -111°; C2-C3-C4-C5 -178°; C6-C7-P8-C9 78°; C7-C11-O12-C13 125°; C11-O12-C13-C14 176°	2.03

C1CC[C@]23NCCC[C@@H]2CCC[C@H]3OC1:

conformer	shape	energy above the lowest (kcal/mol)
1	differs in other angles	0.00
2	differs in other angles	0.63
3	differs in other angles	1.41